# Calculated tautomeric equilibria (gas phase, 298.15 K, from a machine-learned potential, ±0.5 kcal/mol)

tautomer A	tautomer B	ΔH (A to B) (kcal/mol)	ΔG (A to B) (kcal/mol)
C=C(C)N=CC=C[N+](=O)[O-]	C=C(C)N=CC=C=[N+]([O-])O	37.8	37.1
C#CCNC(=O)NCC=C	C#CCN=C(O)NCC=C	15.0	15.3
C#CCNC(=O)NCC=C	C#CCNC(O)=NCC=C	15.7	16.4